A relaxed molecule: calculated positions (Å); atoms in the order of the SMILES, hydrogens last

atom x y z
C1 3.35 2.18 1.88
C2 2.40 2.24 0.71
O3 2.38 3.16 -0.07
C4 1.46 1.05 0.57
C5 0.31 1.24 -0.43
N6 0.87 1.44 -1.76
C7 -0.51 2.39 0.01
N8 -1.17 3.28 0.36
C9 -0.54 -0.03 -0.42
C10 -0.10 -1.14 -1.14
C11 -0.82 -2.32 -1.11
C12 -1.98 -2.41 -0.36
C13 -2.75 -3.69 -0.37
F14 -1.97 -4.74 -0.04
F15 -3.26 -3.96 -1.58
F16 -3.78 -3.68 0.49
C17 -2.43 -1.31 0.36
C18 -1.71 -0.12 0.33
H19 3.82 1.20 1.94
H20 4.10 2.96 1.78
H21 2.78 2.34 2.80
H22 2.05 0.19 0.25
H23 1.06 0.80 1.56
H24 0.12 1.53 -2.44
H25 1.41 2.30 -1.76
H26 0.80 -1.06 -1.73
H27 -0.48 -3.18 -1.67
H28 -3.34 -1.38 0.94
H29 -2.07 0.73 0.89

Bonds of each atom but hydrogen, with their lengths:
C1: C2 1.51, H19 1.09, H20 1.09, H21 1.09
C2: C1 1.51, O3 1.21, C4 1.52
O3: C2 1.21
C4: C2 1.52, C5 1.54, H22 1.09, H23 1.10
C5: C4 1.54, N6 1.46, C7 1.48, C9 1.53
N6: C5 1.46, H24 1.02, H25 1.02
C7: C5 1.48, N8 1.16
N8: C7 1.16
C9: C5 1.53, C10 1.39, C18 1.39
C10: C9 1.39, C11 1.38, H26 1.08
C11: C10 1.38, C12 1.38, H27 1.08
C12: C11 1.38, C13 1.49, C17 1.39
C13: C12 1.49, F14 1.35, F15 1.34, F16 1.34
F14: C13 1.35
F15: C13 1.34
F16: C13 1.34
C17: C12 1.39, C18 1.39, H28 1.08
C18: C9 1.39, C17 1.39, H29 1.08

Double bond: C2=O3
Triple bond: C7#N8
Aromatic bonds: C9:C10, C9:C18, C10:C11, C11:C12, C12:C17, C17:C18

SMILES: CC(=O)C[C@](N)(C#N)c1ccc(C(F)(F)F)cc1